**Tautomers, computed (isolated molecules, 298.15 K, machine-learned potential, ±2 kJ/mol)**

tautomer A: tautomer B | ΔH (A to B) (kJ/mol) | ΔG (A to B) (kJ/mol) | B at equilibrium (%)
O=C(CS)c1cccc(CO)c1: OCc1cccc(C(O)C=S)c1 | 60 | 62 | <1
O=C(CS)c1cccc(CO)c1: OCc1cccc(C(O)=CS)c1 | 24 | 25 | <1
CSC(C=O)NC(=O)c1ccccc1: CSC(C=O)N=C(O)c1ccccc1 | 54 | 59 | <1
CSC(C=O)NC(=O)c1ccccc1: CSC(=CO)NC(=O)c1ccccc1 | 11 | 14 | <1
CSC(C=O)NC(=O)c1ccccc1: CSC(=CO)N=C(O)c1ccccc1 | 46 | 49 | <1
N#Cc1ccc(C2NC(=O)C2CN)cc1: N#Cc1ccc(C2N=C(O)C2CN)cc1 | 68 | 67 | <1
N#Cc1ccc(C2NC(=O)C2CN)cc1: N#Cc1ccc(C2NC(O)=C2CN)cc1 | 121 | 122 | <1
CC(=O)OC(C)OO: C=C(O)OC(C)OO | 112 | 112 | <1
O=C(O)C1CCC([N+](=O)[O-])C1: O=[N+]([O-])C1CCC(=C(O)O)C1 | 102 | 101 | <1
O=C(O)C1CCC([N+](=O)[O-])C1: O=C(O)C1CCC(=[N+]([O-])O)C1 | 45 | 44 | <1
O=C(O)C1CCC([N+](=O)[O-])C1: [O-][N+](O)=C1CCC(=C(O)O)C1 | 149 | 145 | <1